# Conformers, calculated (gas phase, atoms numbered as in the SMILES, hydrogens last, ±0.1 kcal/mol)

## O=C1O[C@@H](S)C[C@H]1CO

{"conformer": "1", "shape": "O3-C4-S5-H11 -72°; C6-C7-C8-O9 -179°; C7-C8-O9-H17 -56°; hydrogen bond O9-H···O1 2.11 Å", "energy_above_the_lowest_kcal_per_mol": 0.00}
{"conformer": "2", "shape": "O3-C4-S5-H11 -73°; C6-C7-C8-O9 60°; C7-C8-O9-H17 75°", "energy_above_the_lowest_kcal_per_mol": 0.27}
{"conformer": "3", "shape": "O3-C4-S5-H11 74°; C6-C7-C8-O9 61°; C7-C8-O9-H17 76°", "energy_above_the_lowest_kcal_per_mol": 0.46}
{"conformer": "4", "shape": "O3-C4-S5-H11 75°; C6-C7-C8-O9 53°; C7-C8-O9-H17 165°", "energy_above_the_lowest_kcal_per_mol": 1.91}
{"conformer": "5", "shape": "O3-C4-S5-H11 -60°; C6-C7-C8-O9 -64°; C7-C8-O9-H17 179°", "energy_above_the_lowest_kcal_per_mol": 2.17}

17
O=C1O[C@@H](S)C[C@H]1CO conformer 1, 0.00 kcal/mol
O 2.032 0.147 -1.277
C 1.228 0.129 -0.387
O 1.366 0.882 0.729
C 0.240 0.680 1.607
S -0.297 2.223 2.341
C -0.856 0.082 0.730
C -0.057 -0.673 -0.321
C -0.701 -0.789 -1.695
O 0.101 -1.523 -2.589
H 0.557 -0.006 2.390
H 0.739 2.362 3.175
H -1.540 -0.537 1.304
H -1.425 0.888 0.259
H 0.208 -1.674 0.029
H -0.908 0.218 -2.077
H -1.649 -1.317 -1.613
H 0.963 -1.091 -2.605

17
O=C1O[C@@H](S)C[C@H]1CO conformer 2, 0.27 kcal/mol
O 1.186 -2.140 0.158
C 0.926 -0.971 0.182
O 1.741 -0.031 -0.349
C 1.132 1.273 -0.246
S 1.373 2.222 -1.746
C -0.350 1.009 -0.002
C -0.322 -0.316 0.744
C -1.530 -1.220 0.562
O -1.712 -1.583 -0.792
H 1.602 1.787 0.590
H 2.673 2.473 -1.559
H -0.820 1.822 0.544
H -0.862 0.872 -0.956
H -0.145 -0.157 1.812
H -1.415 -2.103 1.193
H -2.433 -0.694 0.868
H -1.045 -2.242 -1.004

17
O=C1O[C@@H](S)C[C@H]1CO conformer 3, 0.46 kcal/mol
O 1.436 1.655 -1.137
C 0.921 0.607 -0.867
O 1.627 -0.541 -0.740
C 0.751 -1.621 -0.345
S 1.592 -2.774 0.733
C -0.484 -0.938 0.230
C -0.546 0.350 -0.577
C -1.169 1.552 0.115
O -0.455 1.906 1.284
H 0.512 -2.195 -1.241
H 1.589 -1.980 1.810
H -0.317 -0.695 1.280
H -1.367 -1.565 0.147
H -1.042 0.184 -1.538
H -1.213 2.387 -0.585
H -2.183 1.312 0.430
H 0.347 2.355 1.002

17
O=C1O[C@@H](S)C[C@H]1CO conformer 4, 1.91 kcal/mol
O -0.174 2.348 1.200
C 0.181 1.231 0.966
O 0.279 0.280 1.921
C 0.587 -1.008 1.368
S -0.780 -2.160 1.585
C 1.015 -0.765 -0.093
C 0.595 0.673 -0.385
C -0.540 0.830 -1.375
O -1.618 0.014 -0.934
H 1.394 -1.416 1.970
H -1.544 -1.612 0.631
H 0.540 -1.481 -0.757
H 2.093 -0.881 -0.179
H 1.429 1.279 -0.739
H -0.835 1.880 -1.405
H -0.208 0.521 -2.370
H -2.412 0.268 -1.406

## C=C/C=C\O[C@@H](C=C)c1ccc([N+](=O)[O-])cc1

{"conformer": "1", "shape": "C1-C2-C3-C4 -180°; C3-C4-O5-C6 161°; C4-O5-C6-C7 167°; O5-C6-C7-C8 131°; O5-C6-C9-C10 147°", "energy_above_the_lowest_kcal_per_mol": 0.00}
{"conformer": "2", "shape": "C1-C2-C3-C4 179°; C3-C4-O5-C6 160°; C4-O5-C6-C7 169°; O5-C6-C7-C8 0°; O5-C6-C9-C10 148°", "energy_above_the_lowest_kcal_per_mol": 0.10}
{"conformer": "3", "shape": "C1-C2-C3-C4 -179°; C3-C4-O5-C6 -165°; C4-O5-C6-C7 71°; O5-C6-C7-C8 -122°; O5-C6-C9-C10 6°", "energy_above_the_lowest_kcal_per_mol": 0.16}
{"conformer": "4", "shape": "C1-C2-C3-C4 -179°; C3-C4-O5-C6 154°; C4-O5-C6-C7 171°; O5-C6-C7-C8 0°; O5-C6-C9-C10 -42°", "energy_above_the_lowest_kcal_per_mol": 0.17}